**Conformers (calculated, isolated molecules, atoms numbered as in the SMILES, hydrogens last, machine-learned potential, ±0.1 kcal/mol)**

OC[C@@H](B(O)O)c1ccccn1

conformer: shape | energy above the lowest (kcal/mol)
1: H13-O1-C2-C3 -45°; O1-C2-C3-B4 -54°; C2-C3-B4-O5 98°; C3-B4-O5-H17 -4°; C3-B4-O6-H18 176°; hydrogen bond O1-H···N12 2.16 Å; hydrogen bond O5-H···N12 2.02 Å | 0.00
2: H13-O1-C2-C3 66°; O1-C2-C3-B4 172°; C2-C3-B4-O5 94°; C3-B4-O5-H17 3°; C3-B4-O6-H18 177°; hydrogen bond O5-H···N12 1.89 Å | 0.28
3: H13-O1-C2-C3 73°; O1-C2-C3-B4 58°; C2-C3-B4-O5 150°; C3-B4-O5-H17 -6°; C3-B4-O6-H18 2°; hydrogen bond O6-H···O1 1.92 Å | 4.97
4: H13-O1-C2-C3 64°; O1-C2-C3-B4 174°; C2-C3-B4-O5 174°; C3-B4-O5-H17 -179°; C3-B4-O6-H18 -180° | 8.06
5: H13-O1-C2-C3 174°; O1-C2-C3-B4 174°; C2-C3-B4-O5 -176°; C3-B4-O5-H17 -178°; C3-B4-O6-H18 179° | 8.70

CC(C)[C@@H]1CCN[C@@H]1B(O)O

1: C1-C2-C4-C5 48°; N7-C8-B9-O10 -9°; C8-B9-O10-H26 0°; C8-B9-O11-H27 179°; hydrogen bond O10-H···N7 2.15 Å | 0.00
2: C1-C2-C4-C5 -41°; N7-C8-B9-O10 -16°; C8-B9-O10-H26 2°; C8-B9-O11-H27 -178°; hydrogen bond O10-H···N7 2.13 Å | 0.71
3: C1-C2-C4-C5 -59°; N7-C8-B9-O10 -177°; C8-B9-O10-H26 2°; C8-B9-O11-H27 2°; hydrogen bond O11-H···N7 2.00 Å | 1.60
4: C1-C2-C4-C5 -157°; N7-C8-B9-O10 -172°; C8-B9-O10-H26 -173°; C8-B9-O11-H27 1°; hydrogen bond O11-H···N7 2.18 Å | 2.70
5: C1-C2-C4-C5 -60°; N7-C8-B9-O10 120°; C8-B9-O10-H26 -178°; C8-B9-O11-H27 177° | 5.89

CC(C)[C@@H]1CCN[C@H]1B(O)O

1: C1-C2-C4-C5 -180°; N7-C8-B9-O10 -8°; C8-B9-O10-H26 -1°; C8-B9-O11-H27 179°; hydrogen bond O10-H···N7 2.07 Å | 0.00
2: C1-C2-C4-C5 -62°; N7-C8-B9-O10 -108°; C8-B9-O10-H26 1°; C8-B9-O11-H27 -176° | 4.28
3: C1-C2-C4-C5 -65°; N7-C8-B9-O10 154°; C8-B9-O10-H26 1°; C8-B9-O11-H27 -2°; hydrogen bond O11-H···N7 2.28 Å | 4.93
4: C1-C2-C4-C5 -57°; N7-C8-B9-O10 -100°; C8-B9-O10-H26 175°; C8-B9-O11-H27 -174° | 8.13
5: C1-C2-C4-C5 -60°; N7-C8-B9-O10 82°; C8-B9-O10-H26 -173°; C8-B9-O11-H27 176° | 8.16

COC(=O)[C@@H]1CC[C@@H](C=O)[C@H](CO)[C@@](C(=O)O)(S(N)(=O)=O)O1

1: C1-O2-C3-O4 2°; O2-C3-C5-C6 -37°; C7-C8-C9-O10 117°; C8-C11-C12-O13 -93°; C11-C12-O13-H36 -93°; hydrogen bond O13-H···O20 2.08 Å; hydrogen bond N19-H···O16 2.28 Å; hydrogen bond N19-H···O4 2.21 Å | 0.00
2: C1-O2-C3-O4 -1°; O2-C3-C5-C6 145°; C7-C8-C9-O10 65°; C8-C11-C12-O13 -37°; C11-C12-O13-H36 -84°; hydrogen bond O13-H···O16 1.95 Å; hydrogen bond O17-H···O22 1.82 Å | 2.18
3: C1-O2-C3-O4 1°; O2-C3-C5-C6 -86°; C7-C8-C9-O10 75°; C8-C11-C12-O13 -177°; C11-C12-O13-H36 -63°; hydrogen bond O17-H···O22 1.87 Å; hydrogen bond N19-H···O13 2.00 Å | 4.87
4: C1-O2-C3-O4 2°; O2-C3-C5-C6 -27°; C7-C8-C9-O10 83°; C8-C11-C12-O13 58°; C11-C12-O13-H36 -179°; hydrogen bond O17-H···O22 1.89 Å; hydrogen bond N19-H···O4 2.06 Å | 6.20
5: C1-O2-C3-O4 -2°; O2-C3-C5-C6 106°; C7-C8-C9-O10 122°; C8-C11-C12-O13 117°; C11-C12-O13-H36 -63°; hydrogen bond O13-H···O10 2.12 Å; hydrogen bond N19-H···O13 2.05 Å | 7.22

COC(=O)[C@@H]1CC[C@@H](C=O)[C@H](CO)[C@](C(=O)O)(S(N)(=O)=O)O1

1: C1-O2-C3-O4 0°; O2-C3-C5-C6 -70°; C7-C8-C9-O10 107°; C8-C11-C12-O13 178°; C11-C12-O13-H36 94°; hydrogen bond O13-H···O20 1.96 Å; hydrogen bond O17-H···O13 1.63 Å | 0.00
2: C1-O2-C3-O4 -1°; O2-C3-C5-C6 -65°; C7-C8-C9-O10 112°; C8-C11-C12-O13 -174°; C11-C12-O13-H36 94°; hydrogen bond O13-H···O20 2.04 Å; hydrogen bond N19-H···O16 2.23 Å | 0.98
3: C1-O2-C3-O4 -1°; O2-C3-C5-C6 105°; C7-C8-C9-O10 72°; C8-C11-C12-O13 -30°; C11-C12-O13-H36 -66°; hydrogen bond O13-H···O21 1.99 Å | 2.11
4: C1-O2-C3-O4 1°; O2-C3-C5-C6 150°; C7-C8-C9-O10 -131°; C8-C11-C12-O13 75°; C11-C12-O13-H36 -154° | 6.43
5: C1-O2-C3-O4 -1°; O2-C3-C5-C6 160°; C7-C8-C9-O10 101°; C8-C11-C12-O13 142°; C11-C12-O13-H36 75°; hydrogen bond O13-H···O16 1.88 Å; hydrogen bond O17-H···O22 1.98 Å | 6.84

CC(=O)CCBc1ccccc1

1: C1-C2-C4-C5 175°; C2-C4-C5-B6 168°; C4-C5-B6-C7 157°; C5-B6-C7-C8 177° | 0.00
2: C1-C2-C4-C5 116°; C2-C4-C5-B6 -73°; C4-C5-B6-C7 97°; C5-B6-C7-C8 2° | 1.12
3: C1-C2-C4-C5 102°; C2-C4-C5-B6 -65°; C4-C5-B6-C7 106°; C5-B6-C7-C8 -4° | 1.15
4: C1-C2-C4-C5 -86°; C2-C4-C5-B6 -178°; C4-C5-B6-C7 92°; C5-B6-C7-C8 -178° | 1.23